Geometry and vibrations (computed, isolated molecules, Å, at the energy minimum)

C[C@@](C#N)(c1nnns1)[C@@H]1NCC[C@H](S)O1, C8H11N5OS2

Harmonic vibrations (cm^-1): 32, 39, 78, 97, 111, 143, 165, 192, 221, 230, 238, 254, 276, 301, 316, 359, 397, 439, 468, 493, 516, 565, 591, 630, 636, 668, 705, 746, 792, 841, 877, 895, 917, 934, 948, 952, 1011, 1034, 1048, 1050, 1088, 1109, 1144, 1174, 1192, 1199, 1245, 1256, 1267, 1285, 1302, 1340, 1371, 1383, 1391, 1396, 1418, 1463, 1479, 1496, 1500, 1503, 1530, 2292, 2708, 2998, 3013, 3035, 3047, 3062, 3105, 3115, 3144, 3175, 3495
Zero-point energy: 526 kJ/mol
Entropy at 298.15 K (vibrations below 60 cm^-1 counted as 60): 518.7 J/(mol K)
Rotational constants (GHz): 0.578, 0.341, 0.323

27
C8H11N5OS2
O -1.019 0.287 -0.535
C 0.342 0.865 1.303
S 0.806 3.285 -0.160
C -0.752 1.682 1.853
H -1.018 -0.806 1.210
N 2.165 3.278 -1.136
H -3.450 0.809 -1.870
C 1.225 0.364 2.454
H 0.643 -0.288 3.102
H -0.633 -2.902 -0.014
H 2.062 -0.193 2.047
C 1.149 1.705 0.343
H -0.133 -1.276 -2.556
C -1.742 -0.688 -1.277
H 1.590 1.207 3.036
C -0.795 -1.744 -1.825
H 1.408 -0.835 -0.382
C 0.022 -2.324 -0.672
H -1.366 -2.525 -2.328
S -2.594 0.123 -2.635
N -1.596 2.324 2.315
C -0.302 -0.314 0.540
N 2.236 1.245 -0.226
H -2.481 -1.153 -0.617
N 2.783 2.161 -1.062
H 0.790 -3.001 -1.039
N 0.660 -1.286 0.134

C[C@@](C#N)(c1nnns1)[C@H]1NCC[C@@H](S)O1, C8H11N5OS2

Harmonic vibrations (cm^-1): 34, 38, 63, 88, 110, 149, 167, 171, 225, 230, 238, 242, 287, 300, 315, 361, 386, 412, 468, 495, 505, 570, 612, 617, 632, 678, 732, 749, 794, 826, 864, 883, 914, 936, 945, 957, 1012, 1041, 1050, 1051, 1089, 1108, 1141, 1155, 1189, 1225, 1246, 1255, 1270, 1281, 1302, 1343, 1369, 1386, 1390, 1398, 1415, 1460, 1479, 1500, 1500, 1507, 1522, 2291, 2706, 3016, 3021, 3042, 3048, 3065, 3106, 3116, 3152, 3167, 3485
Zero-point energy: 526 kJ/mol
Entropy at 298.15 K (vibrations below 60 cm^-1 counted as 60): 522.4 J/(mol K)
Rotational constants (GHz): 0.595, 0.360, 0.284

27
C8H11N5OS2
S 2.796 -1.708 1.577
H -2.705 1.025 -0.968
N 2.571 1.323 -3.215
O 0.838 -0.587 0.222
H -0.961 0.401 2.755
C 0.562 0.863 -2.016
C 1.302 -0.711 1.562
C -0.351 0.192 0.171
H -1.516 2.338 -1.122
C 0.240 -1.364 2.432
H -1.683 -1.275 0.477
C -1.078 -0.938 -1.875
H 3.568 -0.808 0.956
H -2.068 1.475 -2.565
C -1.067 -0.584 2.295
H -0.145 1.187 0.582
C -1.829 1.372 -1.509
H 0.574 -1.382 3.470
H 1.537 0.289 1.942
S 1.533 0.012 -3.110
N 2.177 2.284 -2.469
N -1.424 -1.960 -2.290
H -1.881 -1.095 2.804
C -0.683 0.368 -1.324
N 1.036 2.059 -1.775
H 0.099 -2.393 2.098
N -1.444 -0.381 0.895

C[S@@](=O)[C@@H]1C(=O)OC[C@@H]1c1cccs1, C9H10O3S2

Harmonic vibrations (cm^-1): 34, 75, 78, 85, 147, 174, 183, 214, 237, 258, 292, 319, 360, 399, 480, 523, 551, 587, 632, 670, 694, 710, 715, 761, 768, 828, 859, 871, 901, 926, 940, 957, 987, 1036, 1068, 1072, 1095, 1102, 1111, 1153, 1188, 1194, 1230, 1272, 1280, 1331, 1343, 1366, 1397, 1423, 1454, 1467, 1479, 1519, 1576, 1830, 3044, 3049, 3098, 3110, 3152, 3162, 3171, 3216, 3228, 3257
Zero-point energy: 471 kJ/mol
Entropy at 298.15 K (vibrations below 60 cm^-1 counted as 60): 479.5 J/(mol K)
Rotational constants (GHz): 1.027, 0.401, 0.355

24
C9H10O3S2
H 0.867 2.601 2.347
C -0.089 0.111 1.325
O 1.419 1.617 -0.261
H 1.733 -2.468 0.338
H -0.909 2.777 2.165
C -0.018 -1.151 0.447
C -0.179 -0.558 -2.071
S -2.239 -1.732 -1.127
C -0.657 -1.095 -0.904
H 1.984 -0.842 -0.360
S 0.051 1.627 0.315
C -2.267 -1.282 -2.776
C 0.054 2.814 1.658
H 0.783 -0.075 -2.150
C -1.105 -0.667 -3.144
H -0.488 -1.951 1.024
O 1.970 -0.951 1.694
C 1.489 -1.413 0.421
H -1.002 0.202 1.910
C 1.126 -0.051 2.227
H -0.915 -0.306 -4.143
H 0.187 3.782 1.181
O 1.334 0.507 3.266
H -3.129 -1.499 -3.383

C[S@@](=O)[C@@H]1C(=O)OC[C@H]1c1cccs1, C9H10O3S2

Harmonic vibrations (cm^-1): 29, 45, 57, 78, 147, 164, 176, 213, 233, 248, 279, 343, 364, 402, 480, 537, 572, 594, 628, 691, 698, 712, 721, 758, 773, 835, 858, 869, 900, 923, 943, 955, 977, 1029, 1058, 1063, 1096, 1103, 1109, 1147, 1181, 1199, 1220, 1252, 1284, 1297, 1343, 1371, 1398, 1413, 1451, 1466, 1480, 1519, 1577, 1830, 3050, 3069, 3098, 3112, 3154, 3163, 3170, 3205, 3226, 3257
Zero-point energy: 470 kJ/mol
Entropy at 298.15 K (vibrations below 60 cm^-1 counted as 60): 485.3 J/(mol K)
Rotational constants (GHz): 1.058, 0.364, 0.327

24
C9H10O3S2
C -1.276 0.818 -0.763
C -0.943 0.757 1.505
C -0.138 -3.540 0.845
H 1.219 0.646 1.389
H -1.350 0.111 2.276
S 1.042 2.344 -0.697
H 0.992 1.977 -3.049
C -0.596 -2.193 0.852
O -1.858 0.898 -1.807
H 0.998 3.702 -2.591
C 0.426 -1.286 0.931
C 0.351 0.212 0.890
H -0.788 -4.399 0.794
C 1.222 -3.629 0.913
S 1.950 -2.081 0.989
H -1.637 -1.909 0.794
H 0.679 0.060 -1.297
H -0.807 1.770 1.873
H 1.833 -4.515 0.935
O 0.301 3.269 0.192
H -0.515 2.749 -2.464
C 0.568 2.725 -2.382
O -1.899 0.797 0.428
C 0.226 0.715 -0.556

C1CS[C@@H]2[C@@H](C1)CCC[C@@H]1CCSCC[C@@H]12, C14H24S2

Harmonic vibrations (cm^-1): 64, 69, 98, 116, 151, 175, 202, 221, 251, 277, 284, 302, 309, 314, 364, 372, 382, 395, 445, 479, 515, 544, 600, 637, 658, 701, 712, 737, 795, 810, 830, 842, 856, 879, 894, 905, 919, 936, 954, 985, 997, 1012, 1032, 1042, 1061, 1073, 1086, 1111, 1116, 1128, 1135, 1150, 1156, 1158, 1191, 1221, 1226, 1234, 1252, 1254, 1267, 1279, 1297, 1310, 1321, 1323, 1326, 1337, 1340, 1351, 1369, 1374, 1382, 1385, 1389, 1391, 1394, 1405, 1419, 1435, 1464, 1470, 1483, 1484, 1488, 1493, 1496, 1497, 1500, 1512, 2980, 2988, 2999, 3008, 3012, 3020, 3023, 3023, 3025, 3026, 3032, 3033, 3049, 3053, 3059, 3063, 3066, 3068, 3070, 3076, 3092, 3100, 3102, 3103
Zero-point energy: 949 kJ/mol
Entropy at 298.15 K (vibrations below 60 cm^-1 counted as 60): 507.3 J/(mol K)
Rotational constants (GHz): 0.816, 0.278, 0.248

40
C14H24S2
H -3.659 1.576 2.762
C 0.343 -2.242 -0.157
C -0.999 0.310 0.513
C 0.629 -1.582 1.192
C 0.112 -0.192 -1.712
H -0.646 1.659 -1.074
H -1.745 -0.334 0.035
H 2.687 2.961 -0.508
H 0.227 1.444 -3.114
H 0.890 -2.102 -2.227
H 1.817 0.780 0.478
H -0.910 -0.515 -1.941
C -2.319 -0.060 3.241
C 2.024 2.272 -1.032
H 0.218 -0.134 -3.855
C -0.076 0.853 -0.594
H 2.326 0.974 -4.199
H 2.525 -0.547 -3.343
H -3.046 -0.575 3.874
C 1.178 1.511 -0.019
H -3.733 0.223 1.632
C -1.428 -1.087 2.553
H 0.221 0.234 2.263
H 0.639 -2.351 1.968
C -3.061 0.821 2.252
H -1.709 0.571 3.890
H 0.847 2.218 0.748
S 3.173 1.249 -1.979
H 1.933 -1.201 -1.144
H 1.646 -1.187 1.156
C 0.632 0.434 -3.017
H -0.944 -1.700 3.316
H 1.411 2.875 -1.702
S -1.935 1.729 1.173
H 0.824 -3.222 -0.160
C 2.137 0.468 -3.253
H -0.728 -2.431 -0.281
C -0.344 -0.480 1.655
H -2.046 -1.765 1.953
C 0.889 -1.453 -1.346

C1CS[C@@H]2[C@@H](C1)CCC[C@H]1CCSCC[C@H]12, C14H24S2

Harmonic vibrations (cm^-1): 57, 75, 90, 129, 156, 176, 202, 219, 234, 272, 296, 304, 310, 320, 354, 372, 416, 422, 449, 483, 492, 545, 556, 590, 650, 714, 717, 751, 768, 796, 821, 853, 868, 873, 907, 916, 938, 943, 954, 975, 1007, 1018, 1040, 1056, 1065, 1066, 1094, 1102, 1103, 1128, 1133, 1145, 1162, 1175, 1187, 1202, 1212, 1239, 1242, 1259, 1261, 1271, 1283, 1302, 1310, 1313, 1325, 1332, 1334, 1346, 1361, 1369, 1371, 1377, 1385, 1391, 1394, 1402, 1404, 1411, 1470, 1474, 1478, 1479, 1484, 1492, 1494, 1499, 1500, 1504, 2994, 3003, 3011, 3012, 3014, 3017, 3024, 3028, 3032, 3037, 3040, 3041, 3043, 3044, 3057, 3059, 3067, 3072, 3078, 3078, 3090, 3096, 3097, 3114
Zero-point energy: 948 kJ/mol
Entropy at 298.15 K (vibrations below 60 cm^-1 counted as 60): 507.4 J/(mol K)
Rotational constants (GHz): 0.647, 0.320, 0.245

40
C14H24S2
H -1.652 3.154 0.635
H -1.088 3.021 2.290
H 0.222 0.972 1.590
H 0.210 4.598 0.670
C 0.774 -2.796 -0.077
H -2.774 0.792 1.116
H -0.559 -0.067 -2.685
H -0.675 -1.728 -2.139
C -0.825 2.803 1.254
H 1.932 -0.301 -2.833
C -1.893 0.596 1.736
C -0.598 0.881 -0.413
H 0.872 -3.407 0.824
C 0.257 -0.366 -0.712
C -0.024 -0.851 -2.145
C 0.121 -1.475 0.347
C -1.326 -1.741 0.783
C 2.143 -2.682 -0.749
C -0.694 1.289 1.078
C -1.760 -0.903 1.981
S -0.018 2.254 -1.484
H -1.616 0.697 -0.768
H -2.717 -1.274 2.355
H 0.106 -3.344 -0.745
H 1.012 -1.237 -4.003
H -2.009 -1.594 -0.060
H 1.299 -0.029 -0.681
H 0.666 -1.133 1.233
H 1.841 2.135 -0.000
H 2.744 -3.562 -0.522
C 0.454 3.559 0.889
H 1.138 3.561 1.741
H -2.086 1.077 2.698
S 2.094 -2.686 -2.556
H 2.701 -1.816 -0.388
H -1.416 -2.794 1.060
H -1.033 -1.066 2.783
C 1.243 -1.140 -2.942
H 1.766 3.668 -0.851
C 1.168 2.936 -0.311